**Bond lengths and angles, calculated (isolated molecules, atoms numbered as in the SMILES, hydrogens last)**

C=C[C@H](OC)OC(=O)CBr:

bond	length (Å)
C1=C2	1.330
C2-C3	1.489
C3-O4	1.374
O4-C5	1.421
C3-O6	1.460
O6-C7	1.336
C7=O8	1.204
C7-C9	1.505
C9-Br10	1.941

angle	value (degrees)
C1-C2-C3	122.2
C2-C3-O4	109.3
C2-C3-O6	109.4
O4-C3-O6	106.7
C3-O4-C5	113.1
C3-O6-C7	116.3
O6-C7-O8	125.4
O6-C7-C9	110.8
O8-C7-C9	123.8
C7-C9-Br10	108.6

C=C[C@H](OC)OC(=O)C[C@H]1CO1:

bond	length (Å)
C1=C2	1.329
C2-C3	1.489
C3-O4	1.381
O4-C5	1.421
C3-O6	1.451
O6-C7	1.346
C7=O8	1.204
C7-C9	1.509
C9-C10	1.498
C10-C11	1.460
C11-O12	1.431
O12-C10	1.428

angle	value (degrees)
C1-C2-C3	122.2
C2-C3-O4	108.8
C2-C3-O6	107.2
O4-C3-O6	109.0
C3-O4-C5	113.4
C3-O6-C7	117.5
O6-C7-O8	125.0
O6-C7-C9	110.5
O8-C7-C9	124.5
C7-C9-C10	111.5
C9-C10-C11	120.7
C9-C10-O12	115.3
C11-C10-O12	59.4
C10-C11-O12	59.2

C=C[C@H](OC)OC(=O)COC(C)=O:

bond	length (Å)
C1=C2	1.330
C2-C3	1.489
C3-O4	1.375
O4-C5	1.421
C3-O6	1.459
O6-C7	1.338
C7=O8	1.201
C7-C9	1.515
C9-O10	1.415
O10-C11	1.353
C11-C12	1.495
C11=O13	1.203

angle	value (degrees)
C1-C2-C3	122.1
C2-C3-O4	109.4
C2-C3-O6	108.9
O4-C3-O6	106.9
C3-O4-C5	112.9
C3-O6-C7	116.5
O6-C7-O8	125.9
O6-C7-C9	109.4
O8-C7-C9	124.7
C7-C9-O10	110.9
C9-O10-C11	113.7
O10-C11-C12	110.9
O10-C11-O13	122.7
C12-C11-O13	126.3